Calculated bond strengths (isolated molecules, 298.15 K, from a machine-learned potential, ±2 kJ/mol):

CSN=CC=CC1CO1:

bond,radicals formed,bond dissociation enthalpy (kJ/mol)
C-H,CSN=CC=[C]C1CO1 + [H],464.2
C-C,[CH]=CC=NSC + [CH]1CO1,456.8
C-C,[CH]=NSC + [CH]=CC1CO1,452.4
C-H,CSN=CC=CC1[CH]O1 + [H],433.9
C-H,CSN=C[C]=CC1CO1 + [H],425.9
C-H,CSN=[C]C=CC1CO1 + [H],417.2
C-H,[CH2]SN=CC=CC1CO1 + [H],393.4
C-H,CSN=CC=C[C]1CO1 + [H],360.0
C-S,[CH3] + [S]N=CC=CC1CO1,273.9
N-S,C[S] + [N]=CC=CC1CO1,250.9

CSN=CC=C[N+](=O)[O-]:

bond,radicals formed,bond dissociation enthalpy (kJ/mol)
C-H,CSN=CC=[C][N+](=O)[O-] + [H],490.0
C-C,[CH]=NSC + [CH]=C[N+](=O)[O-],454.4
C-H,CSN=C[C]=C[N+](=O)[O-] + [H],426.6
C-H,[CH2]SN=CC=C[N+](=O)[O-] + [H],394.6
C-H,CSN=[C]C=C[N+](=O)[O-] + [H],390.9
C-N,[CH]=CC=NSC + O=[N+][O-],298.5
C-S,[CH3] + O=[N+]([O-])C=CC=N[S],276.0
N-S,C[S] + [N]=CC=C[N+](=O)[O-],258.9

FC=CC=NC1CO1:

bond,radicals formed,bond dissociation enthalpy (kJ/mol)
C-F,[F] + [CH]=CC=NC1CO1,522.6
C-H,FC=[C]C=NC1CO1 + [H],482.0
C-H,F[C]=CC=NC1CO1 + [H],472.8
C-C,[CH]=CF + [CH]=NC1CO1,461.8
C-H,FC=CC=NC1[CH]O1 + [H],434.8
C-H,FC=C[C]=NC1CO1 + [H],418.3
C-H,FC=CC=N[C]1CO1 + [H],366.5
C-N,[N]=CC=CF + [CH]1CO1,363.5

N#CCC=CC=N:

bond,radicals formed,bond dissociation enthalpy (kJ/mol)
C-H,N#CC[C]=CC=N + [H],463.9
C-H,N#CCC=[C]C=N + [H],449.7
C-C,[CH]=CCC#N + [CH]=N,434.7
C-C,[C]#N + [CH2]C=CC=N,423.0
C-H,N#CCC=C[C]=N + [H],404.6
C-C,[CH2]C#N + [CH]=CC=N,393.3
N-H,[N]=CC=CCC#N + [H],382.6
C-H,N#C[CH]C=CC=N + [H],330.2